Conformers of CC[C@H]1C[C@@H](Br)CCC1=O, computed (isolated molecules, atoms numbered as in the SMILES, hydrogens last, ±0.4 kJ/mol)

conformer: shape | ΔE (kJ/mol)
1: C1-C2-C3-C4 166° | 0.00
2: C1-C2-C3-C4 63° | 1.26
3: C1-C2-C3-C4 -54° | 2.77
4: C1-C2-C3-C4 56° | 10.93
5: C1-C2-C3-C4 -57° | 15.35